## Reaction energies (calculated, gas phase, 298.15 K, from a machine-learned potential, ±0.04 eV)

reaction	heat of reaction (eV)	Gibbs energy of reaction (eV)
NC(=O)c1ccc(-c2ccc(Br)s2)cc1 -> N#Cc1ccc(-c2ccc(Br)s2)cc1 + water (O)	0.778	0.284
N#Cc1ccc(-c2sc(Br)cc2Cl)cc1 + hydrogen chloride (Cl) -> N#Cc1ccc(-c2ccc(Br)s2)cc1 + chlorine (ClCl)	1.157	1.131
N#Cc1ccc(-c2ccc(C3(Cl)CC3)s2)cc1 + hydrogen chloride (Cl) -> N#Cc1ccc(-c2ccc(C3CC3)s2)cc1 + chlorine (ClCl)	1.218	1.182
N#Cc1ccc(-c2ccc(C3CC3)s2)c([N+](=O)[O-])c1 + water (O) -> N#Cc1ccc(-c2ccc(C3CC3)s2)cc1 + nitric acid (O[N+](=O)[O-])	0.982	0.918
N#Cc1ccc(-c2ccc(CF)s2)c(Cl)c1 + hydrogen chloride (Cl) -> N#Cc1ccc(-c2ccc(CF)s2)cc1 + chlorine (ClCl)	1.128	1.096
N#Cc1ccc(-c2cc([N+](=O)[O-])c(CF)s2)cc1 + water (O) -> N#Cc1ccc(-c2ccc(CF)s2)cc1 + nitric acid (O[N+](=O)[O-])	1.234	1.149
hydrogen cyanide (C#N) + Cc1ccc(-c2ccc(Cl)cc2)s1 -> N#Cc1ccc(-c2ccc(Cl)cc2)s1 + methane (C)	-0.308	-0.267
NC(=O)c1ccc(-c2ccc(Cl)cc2)s1 -> N#Cc1ccc(-c2ccc(Cl)cc2)s1 + water (O)	0.836	0.350